Enthalpies of homolysis (calculated, isolated molecules, 298.15 K, some bonds left out, from a machine-learned potential, ±0.5 kcal/mol):

CC(C)C1CCN(C=O)C1:

{"bond": "C-C", "radicals_formed": "[CH3] + C[CH]C1CCN(C=O)C1", "enthalpy_of_homolysis_kcal_per_mol": 88.6}
{"bond": "C-C", "radicals_formed": "C[CH]C + O=CN1C[CH]CC1", "enthalpy_of_homolysis_kcal_per_mol": 86.9}
{"bond": "C-N", "radicals_formed": "CC(C)C1CC[N]C1 + [CH]=O", "enthalpy_of_homolysis_kcal_per_mol": 92.4}
{"bond": "C-H", "radicals_formed": "[CH2]C(C)C1CCN(C=O)C1 + [H]", "enthalpy_of_homolysis_kcal_per_mol": 102.0}
{"bond": "C-H", "radicals_formed": "C[C](C)C1CCN(C=O)C1 + [H]", "enthalpy_of_homolysis_kcal_per_mol": 97.8}
{"bond": "C-H", "radicals_formed": "CC(C)[C]1CCN(C=O)C1 + [H]", "enthalpy_of_homolysis_kcal_per_mol": 97.5}
{"bond": "C-H", "radicals_formed": "CC(C)C1[CH]CN(C=O)C1 + [H]", "enthalpy_of_homolysis_kcal_per_mol": 99.4}
{"bond": "C-H", "radicals_formed": "CC(C)C1C[CH]N(C=O)C1 + [H]", "enthalpy_of_homolysis_kcal_per_mol": 91.2}
{"bond": "C-H", "radicals_formed": "CC(C)C1CCN([C]=O)C1 + [H]", "enthalpy_of_homolysis_kcal_per_mol": 93.8}
{"bond": "C-H", "radicals_formed": "CC(C)C1[CH]N(C=O)CC1 + [H]", "enthalpy_of_homolysis_kcal_per_mol": 92.3}

CC(C)C1CCN(CN)C1:

{"bond": "C-C", "radicals_formed": "[CH3] + C[CH]C1CCN(CN)C1", "enthalpy_of_homolysis_kcal_per_mol": 88.5}
{"bond": "C-C", "radicals_formed": "C[CH]C + NCN1C[CH]CC1", "enthalpy_of_homolysis_kcal_per_mol": 85.4}
{"bond": "C-N", "radicals_formed": "CC(C)C1CC[N]C1 + [CH2]N", "enthalpy_of_homolysis_kcal_per_mol": 73.7}
{"bond": "C-N", "radicals_formed": "[CH2]N1CCC(C(C)C)C1 + [NH2]", "enthalpy_of_homolysis_kcal_per_mol": 80.0}
{"bond": "C-H", "radicals_formed": "[CH2]C(C)C1CCN(CN)C1 + [H]", "enthalpy_of_homolysis_kcal_per_mol": 101.7}
{"bond": "C-H", "radicals_formed": "C[C](C)C1CCN(CN)C1 + [H]", "enthalpy_of_homolysis_kcal_per_mol": 97.2}
{"bond": "C-H", "radicals_formed": "CC(C)[C]1CCN(CN)C1 + [H]", "enthalpy_of_homolysis_kcal_per_mol": 96.5}
{"bond": "C-H", "radicals_formed": "CC(C)C1[CH]CN(CN)C1 + [H]", "enthalpy_of_homolysis_kcal_per_mol": 97.7}
{"bond": "C-H", "radicals_formed": "CC(C)C1C[CH]N(CN)C1 + [H]", "enthalpy_of_homolysis_kcal_per_mol": 90.1}
{"bond": "C-H", "radicals_formed": "CC(C)C1CCN([CH]N)C1 + [H]", "enthalpy_of_homolysis_kcal_per_mol": 92.0}
{"bond": "N-H", "radicals_formed": "CC(C)C1CCN(C[NH])C1 + [H]", "enthalpy_of_homolysis_kcal_per_mol": 100.8}
{"bond": "C-H", "radicals_formed": "CC(C)C1[CH]N(CN)CC1 + [H]", "enthalpy_of_homolysis_kcal_per_mol": 90.6}

CC(C)C1CCN(Cl)C1:

{"bond": "C-C", "radicals_formed": "[CH3] + C[CH]C1CCN(Cl)C1", "enthalpy_of_homolysis_kcal_per_mol": 88.8}
{"bond": "C-C", "radicals_formed": "C[CH]C + ClN1C[CH]CC1", "enthalpy_of_homolysis_kcal_per_mol": 86.0}
{"bond": "Cl-N", "radicals_formed": "CC(C)C1CC[N]C1 + [Cl]", "enthalpy_of_homolysis_kcal_per_mol": 55.8}
{"bond": "C-H", "radicals_formed": "[CH2]C(C)C1CCN(Cl)C1 + [H]", "enthalpy_of_homolysis_kcal_per_mol": 101.8}
{"bond": "C-H", "radicals_formed": "C[C](C)C1CCN(Cl)C1 + [H]", "enthalpy_of_homolysis_kcal_per_mol": 97.4}
{"bond": "C-H", "radicals_formed": "CC(C)[C]1CCN(Cl)C1 + [H]", "enthalpy_of_homolysis_kcal_per_mol": 96.7}
{"bond": "C-H", "radicals_formed": "CC(C)C1[CH]CN(Cl)C1 + [H]", "enthalpy_of_homolysis_kcal_per_mol": 98.2}

CC(C)C1CCN(F)C1:

{"bond": "C-C", "radicals_formed": "[CH3] + C[CH]C1CCN(F)C1", "enthalpy_of_homolysis_kcal_per_mol": 88.3}
{"bond": "C-C", "radicals_formed": "C[CH]C + FN1C[CH]CC1", "enthalpy_of_homolysis_kcal_per_mol": 85.5}
{"bond": "F-N", "radicals_formed": "CC(C)C1CC[N]C1 + [F]", "enthalpy_of_homolysis_kcal_per_mol": 69.0}
{"bond": "C-H", "radicals_formed": "[CH2]C(C)C1CCN(F)C1 + [H]", "enthalpy_of_homolysis_kcal_per_mol": 102.1}
{"bond": "C-H", "radicals_formed": "C[C](C)C1CCN(F)C1 + [H]", "enthalpy_of_homolysis_kcal_per_mol": 97.2}
{"bond": "C-H", "radicals_formed": "CC(C)[C]1CCN(F)C1 + [H]", "enthalpy_of_homolysis_kcal_per_mol": 96.6}
{"bond": "C-H", "radicals_formed": "CC(C)C1[CH]CN(F)C1 + [H]", "enthalpy_of_homolysis_kcal_per_mol": 98.1}

CC(C)C1CCN(N(C)C)C1:

{"bond": "C-C", "radicals_formed": "[CH3] + C[CH]C1CCN(N(C)C)C1", "enthalpy_of_homolysis_kcal_per_mol": 88.6}
{"bond": "C-C", "radicals_formed": "C[CH]C + CN(C)N1C[CH]CC1", "enthalpy_of_homolysis_kcal_per_mol": 85.6}
{"bond": "N-N", "radicals_formed": "CC(C)C1CC[N]C1 + C[N]C", "enthalpy_of_homolysis_kcal_per_mol": 54.1}
{"bond": "C-N", "radicals_formed": "C[N]N1CCC(C(C)C)C1 + [CH3]", "enthalpy_of_homolysis_kcal_per_mol": 62.0}
{"bond": "C-H", "radicals_formed": "[CH2]C(C)C1CCN(N(C)C)C1 + [H]", "enthalpy_of_homolysis_kcal_per_mol": 101.7}
{"bond": "C-H", "radicals_formed": "C[C](C)C1CCN(N(C)C)C1 + [H]", "enthalpy_of_homolysis_kcal_per_mol": 97.3}
{"bond": "C-H", "radicals_formed": "CC(C)[C]1CCN(N(C)C)C1 + [H]", "enthalpy_of_homolysis_kcal_per_mol": 96.5}
{"bond": "C-H", "radicals_formed": "CC(C)C1[CH]CN(N(C)C)C1 + [H]", "enthalpy_of_homolysis_kcal_per_mol": 97.8}
{"bond": "C-H", "radicals_formed": "CC(C)C1C[CH]N(N(C)C)C1 + [H]", "enthalpy_of_homolysis_kcal_per_mol": 90.3}
{"bond": "C-H", "radicals_formed": "[CH2]N(C)N1CCC(C(C)C)C1 + [H]", "enthalpy_of_homolysis_kcal_per_mol": 93.1}
{"bond": "C-H", "radicals_formed": "CC(C)C1[CH]N(N(C)C)CC1 + [H]", "enthalpy_of_homolysis_kcal_per_mol": 90.4}

CC(C)C1CCN(S(C)(=O)=O)C1:

{"bond": "C-C", "radicals_formed": "[CH3] + C[CH]C1CCN(S(C)(=O)=O)C1", "enthalpy_of_homolysis_kcal_per_mol": 88.8}
{"bond": "C-C", "radicals_formed": "C[CH]C + CS(=O)(=O)N1C[CH]CC1", "enthalpy_of_homolysis_kcal_per_mol": 86.5}
{"bond": "N-S", "radicals_formed": "CC(C)C1CC[N]C1 + C[S](=O)=O", "enthalpy_of_homolysis_kcal_per_mol": 69.9}
{"bond": "C-S", "radicals_formed": "CC(C)C1CCN([S](=O)=O)C1 + [CH3]", "enthalpy_of_homolysis_kcal_per_mol": 72.9}
{"bond": "C-H", "radicals_formed": "[CH2]C(C)C1CCN(S(C)(=O)=O)C1 + [H]", "enthalpy_of_homolysis_kcal_per_mol": 102.0}
{"bond": "C-H", "radicals_formed": "C[C](C)C1CCN(S(C)(=O)=O)C1 + [H]", "enthalpy_of_homolysis_kcal_per_mol": 97.9}
{"bond": "C-H", "radicals_formed": "CC(C)[C]1CCN(S(C)(=O)=O)C1 + [H]", "enthalpy_of_homolysis_kcal_per_mol": 97.0}
{"bond": "C-H", "radicals_formed": "CC(C)C1[CH]CN(S(C)(=O)=O)C1 + [H]", "enthalpy_of_homolysis_kcal_per_mol": 99.3}
{"bond": "C-H", "radicals_formed": "CC(C)C1C[CH]N(S(C)(=O)=O)C1 + [H]", "enthalpy_of_homolysis_kcal_per_mol": 92.8}
{"bond": "C-H", "radicals_formed": "[CH2]S(=O)(=O)N1CCC(C(C)C)C1 + [H]", "enthalpy_of_homolysis_kcal_per_mol": 103.1}
{"bond": "C-H", "radicals_formed": "CC(C)C1[CH]N(S(C)(=O)=O)CC1 + [H]", "enthalpy_of_homolysis_kcal_per_mol": 92.7}

CC(C)C1CCN(c2ccccc2)C1:

{"bond": "C-C", "radicals_formed": "[CH3] + C[CH]C1CCN(c2ccccc2)C1", "enthalpy_of_homolysis_kcal_per_mol": 88.6}
{"bond": "C-C", "radicals_formed": "C[CH]C + [CH]1CCN(c2ccccc2)C1", "enthalpy_of_homolysis_kcal_per_mol": 86.5}
{"bond": "C-N", "radicals_formed": "CC(C)C1CC[N]C1 + [c]1ccccc1", "enthalpy_of_homolysis_kcal_per_mol": 96.2}
{"bond": "C-H", "radicals_formed": "[CH2]C(C)C1CCN(c2ccccc2)C1 + [H]", "enthalpy_of_homolysis_kcal_per_mol": 101.9}
{"bond": "C-H", "radicals_formed": "C[C](C)C1CCN(c2ccccc2)C1 + [H]", "enthalpy_of_homolysis_kcal_per_mol": 97.6}
{"bond": "C-H", "radicals_formed": "CC(C)[C]1CCN(c2ccccc2)C1 + [H]", "enthalpy_of_homolysis_kcal_per_mol": 97.2}
{"bond": "C-H", "radicals_formed": "CC(C)C1[CH]CN(c2ccccc2)C1 + [H]", "enthalpy_of_homolysis_kcal_per_mol": 98.6}
{"bond": "C-H", "radicals_formed": "CC(C)C1C[CH]N(c2ccccc2)C1 + [H]", "enthalpy_of_homolysis_kcal_per_mol": 89.4}
{"bond": "C-H", "radicals_formed": "CC(C)C1CCN(c2[c]cccc2)C1 + [H]", "enthalpy_of_homolysis_kcal_per_mol": 112.5}
{"bond": "C-H", "radicals_formed": "CC(C)C1CCN(c2c[c]ccc2)C1 + [H]", "enthalpy_of_homolysis_kcal_per_mol": 112.0}
{"bond": "C-H", "radicals_formed": "CC(C)C1CCN(c2cc[c]cc2)C1 + [H]", "enthalpy_of_homolysis_kcal_per_mol": 113.7}
{"bond": "C-H", "radicals_formed": "CC(C)C1[CH]N(c2ccccc2)CC1 + [H]", "enthalpy_of_homolysis_kcal_per_mol": 89.3}

CC(C)C1CCNC1:

{"bond": "C-C", "radicals_formed": "[CH3] + C[CH]C1CCNC1", "enthalpy_of_homolysis_kcal_per_mol": 88.6}
{"bond": "C-C", "radicals_formed": "C[CH]C + [CH]1CCNC1", "enthalpy_of_homolysis_kcal_per_mol": 85.1}
{"bond": "C-H", "radicals_formed": "[CH2]C(C)C1CCNC1 + [H]", "enthalpy_of_homolysis_kcal_per_mol": 101.7}
{"bond": "C-H", "radicals_formed": "C[C](C)C1CCNC1 + [H]", "enthalpy_of_homolysis_kcal_per_mol": 97.2}
{"bond": "C-H", "radicals_formed": "CC(C)[C]1CCNC1 + [H]", "enthalpy_of_homolysis_kcal_per_mol": 96.4}
{"bond": "C-H", "radicals_formed": "CC(C)C1[CH]CNC1 + [H]", "enthalpy_of_homolysis_kcal_per_mol": 97.6}
{"bond": "C-H", "radicals_formed": "CC(C)C1C[CH]NC1 + [H]", "enthalpy_of_homolysis_kcal_per_mol": 90.2}
{"bond": "N-H", "radicals_formed": "CC(C)C1CC[N]C1 + [H]", "enthalpy_of_homolysis_kcal_per_mol": 91.4}
{"bond": "C-H", "radicals_formed": "CC(C)C1[CH]NCC1 + [H]", "enthalpy_of_homolysis_kcal_per_mol": 90.9}